Computed bond strengths of C=CC(C)CCSC (gas phase, 298.15 K, ±1.9 kJ/mol):

bond	radicals formed	bond dissociation enthalpy (kJ/mol)
C-S	C=CC(C)CC[S] + [CH3]	304.4
C-S	[CH2]CC(C)C=C + C[S]	304.6
C-C	C=C[CH]C + [CH2]CSC	304.9
C-C	C=C[CH]CCSC + [CH3]	315.4
C-C	[CH2]C(C)C=C + [CH2]SC	344.0
C-H	C=C[C](C)CCSC + [H]	348.0
C-H	C=CC(C)C[CH]SC + [H]	387.1
C-H	[CH2]SCCC(C)C=C + [H]	388.3
C-H	C=CC(C)[CH]CSC + [H]	410.7
C-C	[CH]=C + C[CH]CCSC	415.7
C-H	[CH2]C(C=C)CCSC + [H]	425.7
C-H	C=[C]C(C)CCSC + [H]	451.0
C-H	[CH]=CC(C)CCSC + [H]	464.9